# Calculated geometry (gas phase, Å, at the energy minimum)

21
C8H11FO
H -3.3663 -0.6964 0.9621
H -0.9936 1.3936 1.0753
H 3.6716 0.1664 1.0593
C 0.9520 -0.8653 -0.7765
C 2.7373 0.0451 0.5345
H 0.6456 -0.9851 -1.8113
H 0.4830 -1.6625 -0.1964
C 1.6584 0.7979 0.7086
H 2.8164 -1.9444 -0.3398
C 0.5051 0.4889 -0.1937
C -3.3594 0.1422 0.2658
H -4.1289 0.0043 -0.4869
C 2.4828 -0.9353 -0.5788
H -0.8387 -0.3315 1.2871
C -2.0089 0.2535 -0.3940
H -3.5641 1.0426 0.8453
H 3.0150 -0.6288 -1.4825
H 0.4484 1.2440 -0.9831
O -1.8767 0.1917 -1.5968
C -0.8289 0.4593 0.5308
F 1.5498 1.8198 1.5712

Structure: CC(=O)C[C@@H]1CCC=C1F